**Computed conformers (gas phase, atoms numbered as in the SMILES, hydrogens last, ±0.1 kcal/mol)**

CC(C)N(C(=O)Nc1cccc(N)n1)[C@H]1CCCCN1

conformer	shape	ΔE (kcal/mol)
1	C1-C2-N4-C5 114°; C2-N4-C5-O6 157°; N4-C5-N7-C8 178°; C5-N7-C8-C9 -13°; C11-C12-N13-H32 163°; N4 on C15 equatorial; hydrogen bond N20-H···O6 2.21 Å	0.00
2	C1-C2-N4-C5 145°; C2-N4-C5-O6 178°; N4-C5-N7-C8 -177°; C5-N7-C8-C9 5°; C11-C12-N13-H32 28°; N4 on C15 equatorial; hydrogen bond N20-H···O6 2.14 Å	0.40
3	C1-C2-N4-C5 -141°; C2-N4-C5-O6 168°; N4-C5-N7-C8 179°; C5-N7-C8-C9 -11°; C11-C12-N13-H32 -162°; N4 on C15 equatorial	2.46
4	C1-C2-N4-C5 -66°; C2-N4-C5-O6 -3°; N4-C5-N7-C8 -67°; C5-N7-C8-C9 -168°; C11-C12-N13-H32 158°; N4 on C15 equatorial	5.42

C=CC/C=C/c1cccc(C=O)c1

conformer	shape	ΔE (kcal/mol)
1	C1-C2-C3-C4 117°; C2-C3-C4-C5 117°; C4-C5-C6-C7 8°; C9-C10-C11-O12 180°	0.00
2	C1-C2-C3-C4 -117°; C2-C3-C4-C5 -117°; C4-C5-C6-C7 4°; C9-C10-C11-O12 -180°	0.01
3	C1-C2-C3-C4 -118°; C2-C3-C4-C5 -118°; C4-C5-C6-C7 -165°; C9-C10-C11-O12 -178°	0.11
4	C1-C2-C3-C4 -11°; C2-C3-C4-C5 115°; C4-C5-C6-C7 5°; C9-C10-C11-O12 180°	0.16
5	C1-C2-C3-C4 9°; C2-C3-C4-C5 -117°; C4-C5-C6-C7 -167°; C9-C10-C11-O12 -180°	0.17

CC[C@H]1O[C@H]1c1ccc(Cl)cc1

conformer	shape	ΔE (kcal/mol)
1	C1-C2-C3-O4 -163°; O4-C5-C6-C7 180°	0.00
2	C1-C2-C3-O4 73°; O4-C5-C6-C7 0°	0.16